# Conformers of CCCN(C=O)C[S@](C)=O, calculated (isolated molecules, atoms numbered as in the SMILES, hydrogens last, ±0.1 kcal/mol)

conformer: shape | ΔE (kcal/mol)
- 1: C1-C2-C3-N4 62°; C2-C3-N4-C5 -101°; C3-N4-C5-O6 178°; C3-N4-C7-S8 82°; N4-C7-S8-C9 56° | 0.00
- 2: C1-C2-C3-N4 -60°; C2-C3-N4-C5 -81°; C3-N4-C5-O6 179°; C3-N4-C7-S8 80°; N4-C7-S8-C9 56° | 0.97
- 3: C1-C2-C3-N4 60°; C2-C3-N4-C5 -106°; C3-N4-C5-O6 179°; C3-N4-C7-S8 -97°; N4-C7-S8-C9 -165° | 1.37
- 4: C1-C2-C3-N4 62°; C2-C3-N4-C5 -115°; C3-N4-C5-O6 -177°; C3-N4-C7-S8 -90°; N4-C7-S8-C9 -77° | 1.91
- 5: C1-C2-C3-N4 -178°; C2-C3-N4-C5 -77°; C3-N4-C5-O6 177°; C3-N4-C7-S8 -75°; N4-C7-S8-C9 -175° | 2.02